# Bond lengths and angles (computed, gas phase, atoms numbered as in the SMILES, hydrogens last)

## C=C[C@]1(/C=N/O)CCc2cnoc2CC1

bond: length (Å)
C1=C2: 1.332
C2-C3: 1.515
C3-C4: 1.510
C4=N5: 1.272
N5-O6: 1.403
C3-C7: 1.540
C7-C8: 1.530
C8-C9: 1.497
C9:C10: 1.421
C10:N11: 1.308
N11:O12: 1.394
O12:C13: 1.345
C13-C14: 1.488
C14-C15: 1.530
C15-C3: 1.539
C13:C9: 1.358

angle: value (degrees)
C1-C2-C3: 127.4
C2-C3-C4: 105.5
C2-C3-C7: 108.5
C2-C3-C15: 111.1
C4-C3-C7: 110.5
C4-C3-C15: 107.3
C7-C3-C15: 113.6
C3-C4-N5: 122.0
C4-N5-O6: 110.4
C3-C7-C8: 114.3
C7-C8-C9: 111.2
C8-C9-C10: 130.1
C8-C9-C13: 127.0
C10-C9-C13: 102.8

## C=C[C@]1(/C=N\O)CCc2cnoc2CC1

bond: length (Å)
C1=C2: 1.330
C2-C3: 1.516
C3-C4: 1.511
C4=N5: 1.277
N5-O6: 1.401
C3-C7: 1.550
C7-C8: 1.529
C8-C9: 1.494
C9:C10: 1.421
C10:N11: 1.307
N11:O12: 1.392
O12:C13: 1.347
C13-C14: 1.485
C14-C15: 1.526
C15-C3: 1.547
C13:C9: 1.358

angle: value (degrees)
C1-C2-C3: 127.2
C2-C3-C4: 110.2
C2-C3-C7: 105.7
C2-C3-C15: 106.2
C4-C3-C7: 107.6
C4-C3-C15: 114.6
C7-C3-C15: 112.1
C3-C4-N5: 131.6
C4-N5-O6: 113.1
C3-C7-C8: 117.8
C7-C8-C9: 115.0
C8-C9-C10: 128.6
C8-C9-C13: 128.4
C10-C9-C13: 102.9

## C=C[C@]1(C=O)CC[C@H]2CCCN[C@H]2C1

bond: length (Å)
C1=C2: 1.333
C2-C3: 1.512
C3-C4: 1.523
C4=O5: 1.205
C3-C6: 1.527
C6-C7: 1.525
C7-C8: 1.529
C8-C9: 1.529
C9-C10: 1.525
C10-C11: 1.519
C11-N12: 1.460
N12-C13: 1.462
C13-C14: 1.536
C14-C3: 1.537
C13-C8: 1.532

angle: value (degrees)
C1-C2-C3: 126.8
C2-C3-C4: 104.9
C2-C3-C6: 111.0
C2-C3-C14: 113.7
C4-C3-C6: 110.6
C4-C3-C14: 106.7
C6-C3-C14: 109.8
C3-C4-O5: 125.2
C3-C6-C7: 111.3
C6-C7-C8: 112.9
C7-C8-C9: 113.0
C7-C8-C13: 110.3
C9-C8-C13: 111.2
C8-C9-C10: 110.6